Geometry and vibrations of CC(=O)C[C@H](CF)OC(C)=O, C7H11FO3, computed (gas phase, Å, at the energy minimum)

Vibrational wavenumbers, cm⁻¹: 24, 42, 57, 83, 91, 93, 105, 194, 218, 261, 295, 321, 432, 455, 466, 595, 607, 630, 673, 825, 859, 906, 910, 964, 990, 1025, 1044, 1074, 1092, 1127, 1167, 1203, 1229, 1285, 1296, 1339, 1384, 1397, 1412, 1418, 1430, 1459, 1475, 1480, 1487, 1488, 1510, 1770, 1797, 3045, 3057, 3067, 3082, 3095, 3105, 3118, 3142, 3151, 3166, 3182
Zero-point energy: 4.817 eV
Entropy at 298.15 K (vibrations below 60 cm^-1 counted as 60): 476.3 J/(mol K)
Rotational constants (GHz): 1.506, 0.689, 0.546

22
CC(=O)C[C@H](CF)OC(C)=O C7H11FO3
F 0.530 -2.630 0.182
H 0.598 -0.675 -1.334
H -3.740 -0.269 -0.599
H -0.030 -2.064 2.026
H 2.790 0.176 -2.402
H 0.100 0.966 -0.954
H 1.606 -1.562 1.507
H -4.182 1.127 0.415
C -2.146 0.549 0.547
H 2.273 1.826 -2.104
C -3.596 0.216 0.363
C 0.571 -1.687 1.200
C 2.098 0.535 -0.411
C 2.801 0.979 -1.665
H 0.174 0.374 1.500
C 0.023 -0.369 0.718
H 3.824 1.260 -1.437
H -3.912 -0.481 1.135
O 2.649 0.532 0.669
O -1.695 1.656 0.696
O -1.390 -0.565 0.524
C 0.656 0.107 -0.575